**Enthalpies of isomers, computed (isolated molecules, 298.15 K)**

C4H10N2O (±0.7 kJ/mol):

{"isomer": "NC/N=C/CCO", "enthalpy_above_the_lowest_of_these_kj_per_mol": 0}
{"isomer": "NC/N=C\\CCO", "enthalpy_above_the_lowest_of_these_kj_per_mol": 19}

C9H18FN3O2 (±1 kJ/mol):

{"isomer": "CN(C)[C@@]1(/C(O)=N/O)CCNCC[C@H]1F", "enthalpy_above_the_lowest_of_these_kj_per_mol": 0}
{"isomer": "CN(C)[C@@]1(/C(O)=N\\O)CCNCC[C@@H]1F", "enthalpy_above_the_lowest_of_these_kj_per_mol": 26}
{"isomer": "CN(C)[C@@]1(/C(O)=N\\O)CCNCC[C@H]1F", "enthalpy_above_the_lowest_of_these_kj_per_mol": 23}
{"isomer": "CN(C)[C@@]1(/C(O)=N/O)CCNCC[C@@H]1F", "enthalpy_above_the_lowest_of_these_kj_per_mol": 0}

C6H9FO3 (±1.9 kJ/mol):

{"isomer": "COCCC(=O)C(=O)CF", "enthalpy_above_the_lowest_of_these_kj_per_mol": 124}
{"isomer": "COC(=O)CC(=O)CCF", "enthalpy_above_the_lowest_of_these_kj_per_mol": 11}
{"isomer": "CC(=O)OCC(=O)CCF", "enthalpy_above_the_lowest_of_these_kj_per_mol": 0}
{"isomer": "COCC(=O)/C=C(\\O)CF", "enthalpy_above_the_lowest_of_these_kj_per_mol": 96}
{"isomer": "CO/C(O)=C/C(=O)CCF", "enthalpy_above_the_lowest_of_these_kj_per_mol": 34}
{"isomer": "O=C(/C=C(\\O)CO)CCF", "enthalpy_above_the_lowest_of_these_kj_per_mol": 44}

C12H18N4O2 (±1.2 kJ/mol):

{"isomer": "O=C(Oc1ccn[nH]1)N1CNC[C@@H]2CCCC[C@H]21", "enthalpy_above_the_lowest_of_these_kj_per_mol": 8}
{"isomer": "O=C(Oc1ccn[nH]1)N1CNC[C@@H]2CCCC[C@@H]21", "enthalpy_above_the_lowest_of_these_kj_per_mol": 0}